Tautomers, computed (isolated molecules, 298.15 K, machine-learned potential, ±0.7 kcal/mol):

tautomer A                           tautomer B                           ΔH (A to B) (kcal/mol)  ΔG (A to B) (kcal/mol)  B at equilibrium (%)
C#CC1C(=[N+]([O-])O)Cc2ncsc2CCN1C#C  C#CC1C([N+](=O)[O-])Cc2ncsc2CCN1C#C  -11.7                   -11.8                   >99
OC(Cc1ccco1)=C(O)OC(F)(F)F           O=C(Cc1ccco1)C(O)OC(F)(F)F           -12.3                   -12.6                   >99
O=C(OC(F)(F)F)C(O)Cc1ccco1           O=C(Cc1ccco1)C(O)OC(F)(F)F           7.4                     7.3                     <1
OC(=Cc1ccco1)C(O)OC(F)(F)F           O=C(Cc1ccco1)C(O)OC(F)(F)F           -4.1                    -4.4                    >99
CC(C)c1n[nH]c(=S)s1                  CC(C)c1nnc(S)s1                      6.1                     5.7                     <1
OC(O)=C1COC(O)C1                     O=C(O)C1COC(O)C1                     -25.6                   -24.2                   >99